## Vibrations, computed (gas phase, harmonic)

### C=C[C@@H](N/C=C\C(C)=O)C(N)=O, C8H12N2O2

Vibrational wavenumbers, cm⁻¹: 18, 29, 44, 49, 95, 111, 121, 218, 249, 288, 314, 336, 365, 386, 473, 520, 536, 572, 587, 624, 653, 711, 752, 754, 791, 906, 920, 950, 981, 992, 1003, 1030, 1051, 1054, 1093, 1160, 1210, 1239, 1258, 1296, 1316, 1334, 1382, 1392, 1425, 1453, 1473, 1486, 1523, 1608, 1640, 1691, 1705, 1769, 3040, 3046, 3115, 3154, 3164, 3166, 3195, 3220, 3246, 3443, 3605, 3744
Zero-point energy: 514.8 kJ/mol
Entropy at 298.15 K (vibrations below 60 cm^-1 counted as 60): 485.7 J/(mol K)
Rotational constants (GHz): 1.641, 0.496, 0.437

### NC(F)(F)c1ccc(C(F)F)cc1, C8H7F4N

Vibrational wavenumbers, cm⁻¹: 19, 30, 69, 141, 179, 233, 254, 298, 344, 406, 414, 432, 469, 485, 560, 569, 593, 642, 658, 726, 772, 815, 838, 863, 906, 987, 995, 1001, 1043, 1063, 1111, 1113, 1143, 1177, 1206, 1257, 1276, 1323, 1340, 1393, 1401, 1413, 1444, 1561, 1630, 1655, 1673, 3087, 3205, 3206, 3219, 3228, 3530, 3631
Zero-point energy: 377.0 kJ/mol
Entropy at 298.15 K (vibrations below 60 cm^-1 counted as 60): 443.7 J/(mol K)
Rotational constants (GHz): 2.174, 0.363, 0.333

### NCC[C@@H](O)CC=O, C5H11NO2

Vibrational wavenumbers, cm⁻¹: 37, 67, 91, 187, 229, 260, 292, 335, 398, 484, 502, 601, 738, 808, 857, 861, 925, 957, 986, 1003, 1056, 1084, 1112, 1149, 1185, 1241, 1273, 1298, 1330, 1362, 1374, 1406, 1422, 1426, 1465, 1471, 1492, 1520, 1657, 1770, 2970, 2974, 3013, 3030, 3051, 3070, 3084, 3121, 3501, 3589, 3608
Zero-point energy: 435.0 kJ/mol
Entropy at 298.15 K (vibrations below 60 cm^-1 counted as 60): 394.7 J/(mol K)
Rotational constants (GHz): 3.770, 1.098, 1.005

### N#CC[C@@H](C=O)C1CC1, C7H9NO

Vibrational wavenumbers, cm⁻¹: 60, 82, 95, 141, 193, 240, 299, 361, 368, 417, 550, 676, 751, 800, 838, 881, 925, 947, 967, 986, 1052, 1061, 1087, 1121, 1138, 1174, 1202, 1226, 1253, 1282, 1305, 1381, 1407, 1426, 1473, 1478, 1518, 1777, 2300, 2949, 3020, 3075, 3122, 3146, 3152, 3158, 3235, 3251
Zero-point energy: 384.8 kJ/mol
Entropy at 298.15 K (vibrations below 60 cm^-1 counted as 60): 399.9 J/(mol K)
Rotational constants (GHz): 1.842, 1.483, 0.866